# Computed bonds broken and formed (gas phase, 298.15 K, bond dissociation enthalpies in kcal/mol, machine-learned potential, ±0.5 kcal/mol)

[N-]=[N+]=CCc1ccc(N)cc1 + F -> [N-]=[N+]=CCc1ccc(F)cc1 + N; broken C-N in [N-]=[N+]=CCc1ccc(N)cc1 104.1, F-H in F 136.3; formed C-F in [N-]=[N+]=CCc1ccc(F)cc1 126.6, N-H in N 107.2; ΔH 240.4 - 233.8 = 6.6 kcal/mol

CC(=O)OCC=CC(=O)CO + O -> CC(=O)O + O=C(C=CCO)CO; broken C-O in CC(=O)OCC=CC(=O)CO 99.8, O-H in O 118.6; formed C-O in CC(=O)O 109.3, O-H in O=C(C=CCO)CO 105.8; ΔH 218.4 - 215.1 = 3.3 kcal/mol